**Conformers (computed, gas phase, atoms numbered as in the SMILES, hydrogens last, from a machine-learned potential, ±0.4 kJ/mol)**

CSc1ccnc(CO)n1

conformer	shape	ΔE (kJ/mol)
1	C1-S2-C3-C4 -180°; N6-C7-C8-O9 -1°; C7-C8-O9-H18 1°; hydrogen bond O9-H···N6 2.01 Å	0.00
2	C1-S2-C3-C4 -179°; N6-C7-C8-O9 179°; C7-C8-O9-H18 2°; hydrogen bond O9-H···N10 2.00 Å	2.51
3	C1-S2-C3-C4 179°; N6-C7-C8-O9 -102°; C7-C8-O9-H18 179°	22.68

CSc1ccnc(S(C)(=O)=O)n1

conformer	shape	ΔE (kJ/mol)
1	C1-S2-C3-C4 -180°; N6-C7-S8-C9 0°	0.00
2	C1-S2-C3-C4 180°; N6-C7-S8-C9 180°	6.95
3	C1-S2-C3-C4 -178°; N6-C7-S8-C9 -157°	7.48

CSc1nccc(C(N)=O)n1

conformer	shape	ΔE (kJ/mol)
1	C1-S2-C3-N4 0°; C6-C7-C8-N9 180°; C7-C8-N9-H17 -180°	0.00
2	C1-S2-C3-N4 -179°; C6-C7-C8-N9 -179°; C7-C8-N9-H17 -1°	2.77

CSc1nccc(CN)n1

conformer	shape	ΔE (kJ/mol)
1	C1-S2-C3-N4 0°; C6-C7-C8-N9 20°; C7-C8-N9-H18 74°	0.00
2	C1-S2-C3-N4 0°; C6-C7-C8-N9 179°; C7-C8-N9-H18 -57°	0.21
3	C1-S2-C3-N4 180°; C6-C7-C8-N9 -13°; C7-C8-N9-H18 168°	0.54
4	C1-S2-C3-N4 -180°; C6-C7-C8-N9 -180°; C7-C8-N9-H18 -57°	2.47

CSc1nccc(O)n1

conformer	shape	ΔE (kJ/mol)
1	C1-S2-C3-N4 0°; C6-C7-O8-H15 -180°	0.00
2	C1-S2-C3-N4 -180°; C6-C7-O8-H15 180°	2.77
3	C1-S2-C3-N4 -180°; C6-C7-O8-H15 0°	20.14
4	C1-S2-C3-N4 0°; C6-C7-O8-H15 0°	20.84

CSc1nccc([N+](=O)[O-])n1

conformer	shape	ΔE (kJ/mol)
1	C1-S2-C3-N4 180°; C6-C7-N8-O9 0°	0.00
2	C1-S2-C3-N4 0°; C6-C7-N8-O9 1°	2.86